Tautomeric equilibria, calculated (isolated molecules, 298.15 K, from a machine-learned potential, ±0.018 eV)

tautomer A: tautomer B; ΔH (A to B) (eV); ΔG (A to B) (eV)
- O=[N+]([O-])CCC=C(O)O: O=C(O)CCC[N+](=O)[O-]; -0.976; -1.002
- [O-][N+](O)=CCC=C(O)O: O=C(O)CCC[N+](=O)[O-]; -1.378; -1.401
- O=C(O)CCC=[N+]([O-])O: O=C(O)CCC[N+](=O)[O-]; -0.586; -0.580